# Computed isomers (gas phase, 298.15 K)

## C11H19NSi (±0.6 kcal/mol)

{"isomer": "C[Si](C)(C)CCc1ccc(N)cc1", "delta_h_relative_to_the_lowest_isomer_listed_kcal_per_mol": 0.0}
{"isomer": "C[Si](C)(C)CCCc1ccncc1", "delta_h_relative_to_the_lowest_isomer_listed_kcal_per_mol": 6.4}

## C6H12N2O2 (±0.2 kcal/mol)

{"isomer": "N[C@@H]1CC[C@@H]([N+](=O)[O-])CC1", "delta_h_relative_to_the_lowest_isomer_listed_kcal_per_mol": 0.0}
{"isomer": "N[C@@H]1CC[C@H]([N+](=O)[O-])CC1", "delta_h_relative_to_the_lowest_isomer_listed_kcal_per_mol": 0.7}